Calculated electron affinities of radicals (isolated molecules, 298.15 K, ±0.5 kcal/mol)

radical: anion, electron affinity (kcal/mol)
CCOC(=O)[CH]N(C)C: CCOC(=O)[CH-]N(C)C, 25.4